# Electron affinities of radicals, calculated (gas phase, 298.15 K, ±0.5 kcal/mol)

radical: anion | electron affinity (kcal/mol)
CC(=O)[C]1CC1CO: CC(=O)[C-]1CC1CO | 45.3
C#CCCc1cccc(C([CH2])=O)c1: C#CCCc1cccc(C([CH2-])=O)c1 | 49.6
CC(=O)C1CC1C[O]: CC(=O)C1CC1C[O-] | 51.4
[CH2]C(=O)C1CC1CO: [CH2-]C(=O)C1CC1CO | 54.2
CC(C)(C)c1ccc(C([NH])=O)c(Cl)c1: CC(C)(C)c1ccc(C([NH-])=O)c(Cl)c1 | 70.3
[C]#CCCc1cccc(C(C)=O)c1: [C-]#CCCc1cccc(C(C)=O)c1 | 77.4